Computed positions (nm), relaxed positions (nm), forces (kJ/mol/nm, ±9) and work on the way back, half of force times distance (kJ/mol), distorted molecules. Atoms in the order of the SMILES, hydrogens last

## CC/C=N/CC1CC1

atom x y z x0 y0 z0 Fx Fy Fz work
C1 0.2539 0.0499 -0.1841 0.2648 0.0494 -0.1772 5332 -1898 4969 46.7
C2 0.2320 0.1167 -0.0380 0.2368 0.1166 -0.0440 2887 2536 -4749 21.0
C3 0.0970 0.1070 -0.0054 0.0941 0.1080 0.0002 709 4401 6554 19.5
N4 0.0089 0.0539 -0.0641 0.0046 0.0501 -0.0683 -3949 -3534 -3732 23.0
C5 -0.1238 0.0465 -0.0131 -0.1295 0.0471 -0.0127 478 -351 441 -1.4
C6 -0.1702 -0.0889 0.0200 -0.1714 -0.0945 0.0158 306 -2227 -2706 11.7
C7 -0.1273 -0.1549 0.1435 -0.1300 -0.1564 0.1458 -755 -2489 -565 2.2
C8 -0.2711 -0.1145 0.1216 -0.2740 -0.1189 0.1225 -183 -1795 209 4.3
H9 0.2385 -0.0596 -0.1684 0.2383 -0.0560 -0.1735 -296 913 -677 3.4
H10 0.3693 0.0604 -0.2060 0.3702 0.0582 -0.2030 -2028 -180 255 -0.3
H11 0.2052 0.0949 -0.2578 0.2054 0.0947 -0.2564 -2367 1509 -2727 -2.3
H12 0.2916 0.0737 0.0377 0.2990 0.0735 0.0349 855 -457 661 2.3
H13 0.2628 0.2350 -0.0471 0.2643 0.2224 -0.0476 -684 -2702 421 16.4
H14 0.0759 0.1678 0.0963 0.0701 0.1551 0.0965 -24 -1099 -1320 6.9
H15 -0.1321 0.0998 0.0772 -0.1367 0.1059 0.0800 -44 1224 1400 5.8
H16 -0.1898 0.0878 -0.0818 -0.1971 0.0915 -0.0860 -1092 883 -1351 8.5
H17 -0.1797 -0.1616 -0.0637 -0.1736 -0.1596 -0.0704 312 838 331 0.7
H18 -0.1019 -0.2636 0.1415 -0.1044 -0.2612 0.1470 -295 1151 6 1.8
H19 -0.0734 -0.0988 0.2094 -0.0726 -0.0948 0.2136 1345 1299 1645 6.6
H20 -0.3079 -0.0346 0.1739 -0.3123 -0.0328 0.1752 -661 1818 1339 4.0
H21 -0.3434 -0.1949 0.1133 -0.3455 -0.1983 0.1077 155 159 -402 0.7

Sum of the work: 181.5 kJ/mol. Energy above the relaxed shape: 180.3 kJ/mol

## OC[C@H](Br)C1CCC1

atom x y z x0 y0 z0 Fx Fy Fz work
O1 0.0732 0.0889 0.3176 0.0736 0.0859 0.3174 -256 -963 74 1.4
C2 0.0984 0.0272 0.1912 0.0963 0.0280 0.1911 -1148 1618 485 1.8
C3 -0.0297 0.0091 0.1134 -0.0300 0.0079 0.1103 1040 -1962 -1337 3.1
Br4 -0.1481 -0.1165 0.2046 -0.1463 -0.1179 0.2072 -17 -180 237 0.4
C5 -0.0046 -0.0440 -0.0292 -0.0037 -0.0450 -0.0278 438 -230 693 0.8
C6 0.0674 0.0534 -0.1272 0.0654 0.0514 -0.1278 -1624 -1250 -655 3.1
C7 -0.0282 -0.0086 -0.2420 -0.0254 -0.0066 -0.2383 659 1445 1363 4.9
C8 -0.1213 -0.0563 -0.1281 -0.1209 -0.0566 -0.1276 925 -258 -232 0.2
H9 0.0118 0.0288 0.3640 0.0138 0.0276 0.3653 407 479 -184 0.0
H10 0.1619 0.0980 0.1405 0.1601 0.0979 0.1366 160 219 -424 0.7
H11 0.1503 -0.0642 0.1976 0.1496 -0.0673 0.1992 597 -1246 318 2.0
H12 -0.0882 0.0944 0.1080 -0.0881 0.1000 0.1072 -832 1780 63 4.9
H13 0.0471 -0.1425 -0.0225 0.0508 -0.1394 -0.0219 -119 673 -60 0.8
H14 0.1724 0.0436 -0.1377 0.1732 0.0434 -0.1399 940 -95 -182 0.6
H15 0.0416 0.1551 -0.1066 0.0394 0.1550 -0.1055 -194 621 125 0.3
H16 0.0239 -0.0886 -0.2878 0.0229 -0.0899 -0.2892 325 -794 -540 0.7
H17 -0.0642 0.0625 -0.3167 -0.0651 0.0622 -0.3123 -100 -250 160 0.4
H18 -0.1649 -0.1541 -0.1365 -0.1677 -0.1539 -0.1394 -310 -305 -96 0.5
H19 -0.1950 0.0164 -0.1067 -0.1976 0.0175 -0.1049 -893 698 190 1.7

Sum of the work: 28.3 kJ/mol. Energy above the relaxed shape: 28.2 kJ/mol

## N#CCCN(C=O)CCl

atom x y z x0 y0 z0 Fx Fy Fz work
N1 0.1337 0.1781 -0.2021 0.1337 0.1781 -0.2021 22 8 10 0.0
C2 0.0326 0.1270 -0.1789 0.0326 0.1270 -0.1789 -21 -12 -5 0.0
C3 -0.0909 0.0569 -0.1440 -0.0909 0.0569 -0.1440 11 41 16 0.0
C4 -0.0611 -0.0629 -0.0538 -0.0611 -0.0629 -0.0538 -53 -95 -162 0.0
N5 0.0060 -0.0223 0.0683 0.0060 -0.0223 0.0683 1291 -755 -152 0.0
C6 -0.0700 0.0260 0.1710 -0.0700 0.0260 0.1710 -285 94 504 0.0
O7 -0.1890 0.0459 0.1623 -0.1890 0.0459 0.1623 186 -18 -69 0.0
C8 0.1436 -0.0505 0.0865 0.1436 -0.0505 0.0865 -894 -561 87 0.0
Cl9 0.1807 -0.2607 0.1255 0.1745 -0.2257 0.1191 -448 2544 -486 47.5
H10 -0.1577 0.1255 -0.0922 -0.1577 0.1255 -0.0922 -5 9 -16 0.0
H11 -0.1402 0.0239 -0.2354 -0.1402 0.0239 -0.2354 0 -15 27 0.0
H12 0.0024 -0.1351 -0.1048 0.0024 -0.1351 -0.1048 2 17 48 0.0
H13 -0.1551 -0.1111 -0.0276 -0.1551 -0.1111 -0.0276 29 9 17 0.0
H14 -0.0116 0.0467 0.2617 -0.0116 0.0467 0.2617 -23 -13 -26 0.0
H15 0.1816 0.0039 0.1722 0.1816 0.0039 0.1722 87 -535 255 0.0
H16 0.2009 -0.0260 -0.0023 0.2009 -0.0260 -0.0023 98 -719 -46 0.0

Sum of the work: 47.5 kJ/mol. Energy above the relaxed shape: 64.2 kJ/mol

## C#C/C=C/[C@H]1C[C@H]1c1ccc(OC)cc1

atom x y z x0 y0 z0 Fx Fy Fz work
C1 -0.3018 0.2728 -0.2973 -0.3018 0.2728 -0.2973 -9 4 1 0.0
C2 -0.2868 0.1563 -0.2689 -0.2868 0.1563 -0.2689 9 -10 -1 0.0
C3 -0.2719 0.0182 -0.2368 -0.2719 0.0182 -0.2368 -5 36 -8 0.0
C4 -0.1580 -0.0341 -0.1892 -0.1580 -0.0341 -0.1892 -119 -47 -34 0.0
C5 -0.1416 -0.1761 -0.1564 -0.1416 -0.1761 -0.1564 -1931 -1447 -338 0.0
C6 -0.0071 -0.2416 -0.1792 -0.0071 -0.2416 -0.1792 -84 -61 -12 0.0
C7 -0.0530 -0.2163 -0.0393 -0.0530 -0.2163 -0.0393 -26 -13 -3 0.0
C8 0.0112 -0.1122 0.0457 0.0112 -0.1122 0.0457 -47 3 8 0.0
C9 -0.0662 -0.0395 0.1371 -0.0662 -0.0395 0.1371 14 8 10 0.0
C10 -0.0097 0.0571 0.2180 -0.0097 0.0571 0.2180 0 -9 -16 0.0
C11 0.1272 0.0841 0.2094 0.1272 0.0841 0.2094 -4 4 1 0.0
O12 0.1735 0.1814 0.2924 0.1735 0.1814 0.2924 13 -9 -11 0.0
C13 0.3113 0.2119 0.2843 0.3113 0.2119 0.2843 -20 8 24 0.0
C14 0.2058 0.0131 0.1195 0.2058 0.0131 0.1195 18 7 2 0.0
C15 0.1468 -0.0844 0.0387 0.1468 -0.0844 0.0387 33 -2 -4 0.0
H16 -0.3143 0.3753 -0.3218 -0.3143 0.3753 -0.3218 6 -11 4 0.0
H17 -0.3583 -0.0453 -0.2528 -0.3583 -0.0453 -0.2528 18 -4 6 0.0
H18 -0.0727 0.0308 -0.1732 -0.0727 0.0308 -0.1732 9 -10 6 0.0
H19 -0.2375 -0.2440 -0.1744 -0.2289 -0.2378 -0.1728 2114 1528 379 14.1
H20 -0.0062 -0.3430 -0.2160 -0.0062 -0.3430 -0.2160 12 16 7 0.0
H21 0.0708 -0.1778 -0.2185 0.0708 -0.1778 -0.2185 15 18 -15 0.0
H22 -0.0888 -0.3031 0.0146 -0.0888 -0.3031 0.0146 3 -2 2 0.0
H23 -0.1725 -0.0588 0.1434 -0.1725 -0.0588 0.1434 -10 0 -1 0.0
H24 -0.0693 0.1138 0.2880 -0.0693 0.1138 0.2880 -4 3 8 0.0
H25 0.3725 0.1254 0.3105 0.3725 0.1254 0.3105 0 -2 3 0.0
H26 0.3382 0.2463 0.1843 0.3382 0.2463 0.1843 4 7 -14 0.0
H27 0.3285 0.2916 0.3559 0.3285 0.2916 0.3559 4 -13 -7 0.0
H28 0.3118 0.0318 0.1110 0.3118 0.0318 0.1110 -7 -3 0 0.0
H29 0.2090 -0.1394 -0.0306 0.2090 -0.1394 -0.0306 -4 3 3 0.0

Sum of the work: 14.1 kJ/mol. Energy above the relaxed shape: 15.8 kJ/mol

## CO[C@H](O)/C=C/C(=O)c1ccc(C)cc1

atom x y z x0 y0 z0 Fx Fy Fz work
C1 -0.0352 0.0494 -0.5049 -0.0409 0.0471 -0.4935 -4912 -1314 5593 47.4
O2 -0.0082 0.0543 -0.3528 0.0017 0.0567 -0.3587 1943 852 -2326 17.5
C3 0.0497 0.1850 -0.3261 0.0522 0.1830 -0.3277 -1626 242 -2298 -0.4
O4 0.1770 0.2180 -0.3956 0.1711 0.2116 -0.3977 -1185 -1826 1009 8.3
C5 0.0676 0.1980 -0.1853 0.0745 0.1925 -0.1801 -541 -5229 4994 25.5
C6 0.0388 0.0809 -0.0920 0.0484 0.0945 -0.0934 3813 11401 -769 96.4
C7 0.0682 0.1165 0.0510 0.0788 0.1126 0.0513 2754 976 -1035 12.5
O8 0.1577 0.2034 0.0848 0.1455 0.2071 0.0899 -3462 -2573 -1028 13.7
C9 0.0063 0.0204 0.1431 0.0265 0.0122 0.1483 8688 7417 5324 71.2
C10 0.0722 0.0182 0.2691 0.0768 0.0137 0.2785 748 -304 3634 19.5
C11 0.0275 -0.0869 0.3792 0.0305 -0.0765 0.3728 5533 7849 -2195 56.1
C12 -0.0653 -0.1654 0.3397 -0.0682 -0.1700 0.3403 -4635 -3688 -898 14.9
C13 -0.1219 -0.2605 0.4348 -0.1168 -0.2693 0.4420 2878 -4617 745 30.3
C14 -0.1184 -0.1639 0.2087 -0.1192 -0.1701 0.2106 -1259 -2428 829 8.8
C15 -0.0654 -0.0774 0.1204 -0.0722 -0.0808 0.1151 -8144 -6674 -6990 57.6
H16 0.0424 0.0580 -0.5629 0.0425 0.0610 -0.5622 4331 1338 -2602 1.3
H17 -0.0719 -0.0539 -0.5240 -0.0826 -0.0524 -0.5061 -329 868 386 5.9
H18 -0.1122 0.1282 -0.5016 -0.1179 0.1217 -0.5150 235 -507 -1413 10.4
H19 -0.0367 0.2581 -0.3585 -0.0180 0.2603 -0.3610 2060 -662 15 18.5
H20 0.2392 0.1458 -0.3651 0.2400 0.1551 -0.3615 -940 1181 -412 4.4
H21 0.1176 0.2813 -0.1392 0.1172 0.2854 -0.1445 -174 334 -81 0.9
H22 0.0069 -0.0037 -0.1228 0.0058 0.0018 -0.1285 -2192 -5137 -1949 -7.4
H23 0.1618 0.0956 0.2962 0.1523 0.0869 0.3037 -2488 -1893 -793 17.1
H24 0.0693 -0.0622 0.4779 0.0707 -0.0748 0.4732 -340 -924 -481 6.7
H25 -0.1124 -0.2413 0.5359 -0.1022 -0.2319 0.5431 1147 1376 2074 19.8
H26 -0.0585 -0.3762 0.4406 -0.0623 -0.3633 0.4331 -1833 3054 -756 26.0
H27 -0.2220 -0.2821 0.4418 -0.2225 -0.2909 0.4282 -2510 -619 -1374 12.7
H28 -0.2039 -0.2386 0.1803 -0.1968 -0.2407 0.1839 1916 1444 508 6.2
H29 -0.1062 -0.0869 0.0092 -0.1146 -0.0830 0.0159 520 66 2286 5.6

Sum of the work: 607.5 kJ/mol. Energy above the relaxed shape: 634.0 kJ/mol